Calculated vibrations (gas phase, harmonic):

CN1CC[C@@](NO)([C@@H](F)[C@]2(C(F)(F)F)CNCS2)S[C@H]1[N+](=O)[O-], C10H16F4N4O3S2:

Vibrational wavenumbers, cm⁻¹: 28, 48, 58, 62, 75, 89, 107, 126, 137, 150, 159, 177, 180, 198, 209, 225, 252, 266, 274, 295, 308, 314, 321, 332, 358, 374, 385, 390, 408, 436, 474, 495, 514, 531, 552, 564, 625, 630, 641, 670, 697, 714, 716, 742, 819, 848, 858, 873, 888, 889, 918, 952, 967, 986, 1016, 1034, 1040, 1062, 1103, 1109, 1116, 1127, 1147, 1159, 1165, 1176, 1185, 1216, 1244, 1256, 1259, 1277, 1280, 1290, 1303, 1334, 1334, 1354, 1360, 1367, 1375, 1384, 1387, 1406, 1432, 1468, 1477, 1490, 1493, 1494, 1500, 1504, 1522, 1538, 1616, 3007, 3034, 3060, 3074, 3076, 3080, 3093, 3093, 3111, 3130, 3138, 3150, 3168, 3456, 3512, 3817
Zero-point energy: 184.0 kcal/mol
Entropy at 298.15 K (vibrations below 60 cm^-1 counted as 60): 652.3 J/(mol K)
Rotational constants (GHz): 0.432, 0.155, 0.148

C/C(=C/c1ncn[nH]1)c1cccc2c(O)cc(C(F)(F)F)cc12, C16H12F3N3O:

Vibrational wavenumbers, cm⁻¹: 14, 19, 36, 44, 80, 93, 117, 120, 170, 176, 186, 197, 237, 249, 283, 299, 306, 350, 363, 376, 383, 434, 472, 502, 513, 521, 548, 559, 575, 577, 603, 634, 667, 677, 692, 704, 744, 747, 770, 796, 836, 855, 858, 880, 896, 904, 907, 938, 951, 978, 1001, 1022, 1058, 1064, 1077, 1098, 1117, 1138, 1165, 1175, 1193, 1212, 1213, 1225, 1247, 1257, 1285, 1306, 1320, 1344, 1355, 1364, 1415, 1419, 1424, 1447, 1481, 1483, 1494, 1498, 1505, 1560, 1568, 1636, 1640, 1688, 1714, 3028, 3090, 3131, 3181, 3181, 3186, 3200, 3217, 3223, 3273, 3656, 3838
Zero-point energy: 161.9 kcal/mol
Entropy at 298.15 K (vibrations below 60 cm^-1 counted as 60): 594.7 J/(mol K)
Rotational constants (GHz): 0.321, 0.199, 0.164

C/C(=C\c1ncn[nH]1)c1cccc2c(O)cc(C(F)(F)F)cc12, C16H12F3N3O:

Vibrational wavenumbers, cm⁻¹: 17, 19, 33, 42, 66, 82, 110, 119, 141, 174, 184, 193, 223, 262, 277, 307, 308, 344, 360, 363, 393, 398, 483, 508, 517, 538, 546, 556, 569, 581, 592, 625, 670, 688, 689, 699, 746, 750, 768, 803, 833, 855, 856, 878, 883, 905, 908, 934, 946, 979, 998, 1003, 1057, 1059, 1080, 1100, 1120, 1140, 1166, 1172, 1197, 1211, 1221, 1224, 1241, 1256, 1282, 1309, 1323, 1346, 1362, 1384, 1419, 1420, 1425, 1446, 1473, 1482, 1495, 1496, 1509, 1561, 1581, 1637, 1642, 1687, 1708, 3034, 3094, 3153, 3171, 3180, 3181, 3198, 3219, 3222, 3273, 3669, 3838
Zero-point energy: 161.8 kcal/mol
Entropy at 298.15 K (vibrations below 60 cm^-1 counted as 60): 602.4 J/(mol K)
Rotational constants (GHz): 0.349, 0.157, 0.117

CCN(c1nnn[nH]1)[C@@]1(C#N)CCC[C@@H]2CCCN[C@@H]21, C13H21N7:

Vibrational wavenumbers, cm⁻¹: 50, 59, 72, 78, 93, 118, 126, 135, 167, 202, 206, 224, 256, 278, 302, 326, 356, 363, 377, 401, 420, 439, 469, 496, 527, 548, 564, 632, 639, 661, 693, 744, 762, 798, 813, 819, 836, 865, 873, 893, 908, 922, 949, 956, 987, 1002, 1013, 1021, 1054, 1063, 1076, 1080, 1089, 1097, 1106, 1115, 1131, 1142, 1159, 1176, 1178, 1202, 1211, 1238, 1250, 1258, 1273, 1292, 1308, 1317, 1324, 1341, 1359, 1367, 1372, 1374, 1385, 1391, 1398, 1401, 1413, 1418, 1427, 1431, 1485, 1489, 1496, 1497, 1501, 1504, 1505, 1507, 1523, 1523, 1595, 2262, 2985, 3015, 3024, 3030, 3035, 3039, 3051, 3052, 3053, 3055, 3071, 3076, 3082, 3093, 3097, 3107, 3108, 3132, 3139, 3514, 3604
Zero-point energy: 221.4 kcal/mol
Entropy at 298.15 K (vibrations below 60 cm^-1 counted as 60): 563.8 J/(mol K)
Rotational constants (GHz): 0.673, 0.247, 0.238